Enthalpies of homolysis (computed, gas phase, 298.15 K, some bonds left out, machine-learned potential, ±0.02 eV)

**NC1CNc2snnc21**

bond	radicals formed	enthalpy of homolysis (eV)
C-N	amino radical ([NH2]) + [CH]1CNc2snnc21	3.232
N-H	[NH]C1CNc2snnc21 + hydrogen atom ([H])	4.392
C-H	N[C]1CNc2snnc21 + hydrogen atom ([H])	3.646
C-H	NC1[CH]Nc2snnc21 + hydrogen atom ([H])	3.996
N-H	NC1C[N]c2snnc21 + hydrogen atom ([H])	3.613

**NC1COCCC1Br**

bond	radicals formed	enthalpy of homolysis (eV)
C-N	amino radical ([NH2]) + BrC1[CH]COCC1	3.713
C-Br	NC1[CH]CCOC1 + bromine atom ([Br])	3.151
N-H	[NH]C1COCCC1Br + hydrogen atom ([H])	4.398
C-H	NC1[CH]OCCC1Br + hydrogen atom ([H])	4.186
C-H	NC1CO[CH]CC1Br + hydrogen atom ([H])	4.186
C-H	NC1COC[CH]C1Br + hydrogen atom ([H])	4.253
C-H	NC1COCC[C]1Br + hydrogen atom ([H])	4.255

**NC1CSCC1CCO**

bond	radicals formed	enthalpy of homolysis (eV)
C-N	amino radical ([NH2]) + OCCC1[CH]CSC1	3.835
C-C	NC1[CH]CSC1 + [CH2]CO	3.919
C-C	[CH2]C1CSCC1N + [CH2]O	3.853
C-O	[CH2]CC1CSCC1N + hydroxyl radical ([OH])	4.184
N-H	[NH]C1CSCC1CCO + hydrogen atom ([H])	4.404
C-H	N[C]1CSCC1CCO + hydrogen atom ([H])	4.074
C-H	NC1[CH]SCC1CCO + hydrogen atom ([H])	3.901
C-H	NC1CS[CH]C1CCO + hydrogen atom ([H])	3.932
C-H	NC1CSC[C]1CCO + hydrogen atom ([H])	4.098
C-H	NC1CSCC1[CH]CO + hydrogen atom ([H])	4.262
C-H	NC1CSCC1C[CH]O + hydrogen atom ([H])	4.029
O-H	NC1CSCC1CC[O] + hydrogen atom ([H])	4.633

**NC1NCCCC1Cl**

bond	radicals formed	enthalpy of homolysis (eV)
C-Cl	NC1[CH]CCCN1 + chlorine atom ([Cl])	3.836
N-H	[NH]C1NCCCC1Cl + hydrogen atom ([H])	4.485
N-H	NC1[N]CCCC1Cl + hydrogen atom ([H])	4.228
C-H	NC1N[CH]CCC1Cl + hydrogen atom ([H])	4.009
C-H	NC1NC[CH]CC1Cl + hydrogen atom ([H])	4.358
C-H	NC1NCC[CH]C1Cl + hydrogen atom ([H])	4.337
C-H	NC1NCCC[C]1Cl + hydrogen atom ([H])	4.288

**NC1OC(C=NO)CS1**

bond	radicals formed	enthalpy of homolysis (eV)
C-N	amino radical ([NH2]) + ON=CC1CS[CH]O1	3.711
C-C	NC1O[CH]CS1 + [CH]=NO	4.025
N-O	[N]=CC1CSC(N)O1 + hydroxyl radical ([OH])	2.721
N-H	[NH]C1OC(C=NO)CS1 + hydrogen atom ([H])	4.381
C-H	N[C]1OC(C=NO)CS1 + hydrogen atom ([H])	4.024
C-H	NC1O[C](C=NO)CS1 + hydrogen atom ([H])	3.474
C-H	NC1OC([C]=NO)CS1 + hydrogen atom ([H])	4.622
O-H	NC1OC(C=N[O])CS1 + hydrogen atom ([H])	3.676
C-H	NC1OC(C=NO)[CH]S1 + hydrogen atom ([H])	4.057

**NC1ONCC1S**

bond	radicals formed	enthalpy of homolysis (eV)
C-N	amino radical ([NH2]) + SC1[CH]ONC1	3.735
C-S	NC1[CH]CNO1 + sulfanyl radical ([SH])	3.186
N-H	[NH]C1ONCC1S + hydrogen atom ([H])	4.470
C-H	N[C]1ONCC1S + hydrogen atom ([H])	3.982
N-H	NC1O[N]CC1S + hydrogen atom ([H])	3.385
C-H	NC1ON[CH]C1S + hydrogen atom ([H])	3.996
C-H	NC1ONC[C]1S + hydrogen atom ([H])	4.005
S-H	NC1ONCC1[S] + hydrogen atom ([H])	3.764

**NC1SC2CCSC2S1**

bond	radicals formed	enthalpy of homolysis (eV)
C-N	amino radical ([NH2]) + [CH]1SC2CCSC2S1	3.308
N-H	[NH]C1SC2CCSC2S1 + hydrogen atom ([H])	4.405
C-H	N[C]1SC2CCSC2S1 + hydrogen atom ([H])	3.845
C-H	NC1S[C]2CCSC2S1 + hydrogen atom ([H])	4.017
C-H	NC1SC2[CH]CSC2S1 + hydrogen atom ([H])	4.252
C-H	NC1SC2C[CH]SC2S1 + hydrogen atom ([H])	4.018
C-H	NC1S[C]2SCCC2S1 + hydrogen atom ([H])	3.851

**NCC(=O)c1nnns1**

bond	radicals formed	enthalpy of homolysis (eV)
C-N	amino radical ([NH2]) + [CH2]C(=O)c1nnns1	3.438
C-C	[CH2]N + O=[C]c1nnns1	3.598
C-C	NC[C]=O + [c]1nnns1	4.285
N-H	[NH]CC(=O)c1nnns1 + hydrogen atom ([H])	4.392
C-H	N[CH]C(=O)c1nnns1 + hydrogen atom ([H])	3.091